Reaction thermochemistry, calculated (gas phase, 298.15 K, machine-learned potential, ±2 kJ/mol)

| reaction | type | ΔH (kJ/mol) | ΔG (kJ/mol) |
| --- | --- | --- | --- |
| COC(=O)OCC=O + C = C=O + CCOC(=O)OC | exchange of groups with methane | 28 | 22 |
| COC(=O)OCC=O + C#N = COC(=O)OCC(O)C#N | addition of hydrogen cyanide to the carbonyl group | -63 | -16 |
| CP(C)CP(C)C1CC1 + ClCl = CP(C)C(Cl)P(C)C1CC1 + Cl | chlorination of a saturated carbon | -119 | -116 |
| CP(C)CP(C)C1CC1 + ClCl = CP(CCl)CP(C)C1CC1 + Cl | chlorination of a saturated carbon | -115 | -112 |
| C#CC=CC=C=O + Br = C#CC(Br)CC=C=O | addition of hydrogen bromide to the C=C bond | -28 | 16 |
| C#CC=CC=C=O + C=C = C#CC1C=CC(=O)CC1 | Diels-Alder reaction with ethylene | -176 | -117 |
| O=C(O)CNCC1CC1 + C = CC(=O)O + CNCC1CC1 | exchange of groups with methane | 16 | 4 |
| O=C(O)CNCC1CC1 + ClCl = O=C(O)C(Cl)NCC1CC1 + Cl | chlorination of a saturated carbon | -135 | -132 |
| O=C(O)NO + O = NO + O=C(O)O | hydrolysis of the C(=O)-N bond | 10 | 7 |
| O=C(O)NO + CN = CNC(=O)NO + O | condensation of the acid with methylamine | -36 | -34 |
| CC(C)C1CCOC1=O + ClCl = CC(C)C1CC(Cl)OC1=O + Cl | chlorination of a saturated carbon | -133 | -130 |
| CC(C)C1CCOC1=O + ClCl = CC(C)C1C(=O)OCC1Cl + Cl | chlorination of a saturated carbon | -119 | -116 |
| COCCCCl + C = CCCOC + CCl | exchange of groups with methane | 22 | 17 |
| COCCCCl + ClCl = ClCCCOCCl + Cl | chlorination of a saturated carbon | -132 | -129 |
| FCNCS + ClCl = FC(Cl)NCS + Cl | chlorination of a saturated carbon | -121 | -118 |
| FCNCS + ClCl = FCNC(S)Cl + Cl | chlorination of a saturated carbon | -116 | -114 |